**Tautomeric equilibria (calculated, gas phase, 298.15 K, from a machine-learned potential, ±2 kJ/mol)**

tautomer A: tautomer B | ΔH (A to B) (kJ/mol) | ΔG (A to B) (kJ/mol)
- N=C(Cc1cccs1)c1ccc([N+](=O)[O-])cc1: NC(=Cc1cccs1)c1ccc([N+](=O)[O-])cc1 | -8 | -7
- O=C(CCO)Nc1cccc(O)c1: O=C(CCO)N=C1C=CCC(O)=C1 | 112 | 110
- O=C(CCO)Nc1cccc(O)c1: OCC=C(O)N=C1C=C(O)C=CC1 | 196 | 194
- O=C(CCO)Nc1cccc(O)c1: O=C1C=CC=C(NC(O)=CCO)C1 | 158 | 156
- O=C(CCO)Nc1cccc(O)c1: OCC=C(O)N=C1C=CCC(O)=C1 | 183 | 183
- NC(=O)N1CCCCC1=O: N=C(O)N1CCCC=C1O | 155 | 156
- NC(=O)N1CCCCC1=O: N=C(O)N1CCCCC1=O | 56 | 58
- NC(=O)N1CCCCC1=O: NC(=O)N1CCCC=C1O | 88 | 90
- Oc1ccc(C(F)(F)F)cn1: O=c1ccc(C(F)(F)F)c[nH]1 | 2 | 1